Computed reaction enthalpies from bond strengths (isolated molecules, 298.15 K, bond dissociation enthalpies in kJ/mol, from a machine-learned potential, ±2 kJ/mol)

CC(=O)Nc1ccns1 + O -> CC(=O)NO + c1cnsc1: ΔH 189 kJ/mol
  broken: N-C in CC(=O)Nc1ccns1 477, O-H in O 496
  formed: N-O in CC(=O)NO 294, C-H in c1cnsc1 490

CC(=O)Nc1ccsn1 + ClCl -> Cl + CC(=O)Nc1cc(Cl)sn1: ΔH -105 kJ/mol
  broken: H-C in CC(=O)Nc1ccsn1 490, Cl-Cl in ClCl 242
  formed: H-Cl in Cl 431, C-Cl in CC(=O)Nc1cc(Cl)sn1 406

CC(=O)Nc1conn1 + Cl -> CC(=O)Cl + Nc1conn1: ΔH 58 kJ/mol
  broken: C-N in CC(=O)Nc1conn1 348, Cl-H in Cl 431
  formed: C-Cl in CC(=O)Cl 352, N-H in Nc1conn1 369